Computed bonds broken and formed (isolated molecules, 298.15 K, bond dissociation enthalpies in kJ/mol, ±2 kJ/mol)

OC(c1ccccc1)C(F)(F)F + Br (hydrogen bromide) -> Brc1ccccc1 (bromobenzene) + OCC(F)(F)F: ΔH 33 kJ/mol
  broken: C-C in OC(c1ccccc1)C(F)(F)F 415, Br-H in Br (hydrogen bromide) 365
  formed: C-Br in Brc1ccccc1 (bromobenzene) 343, C-H in OCC(F)(F)F 404